# Reaction enthalpies from bond strengths (computed, gas phase, 298.15 K, bond dissociation enthalpies in kcal/mol, ±0.6 kcal/mol)

N#CCOC(=O)NCC(N)=O + CCl -> C + N#CC(Cl)OC(=O)NCC(N)=O
Broken: H-C in N#CCOC(=O)NCC(N)=O 89.6, C-Cl in CCl 83.6
Formed: H-C in C 104.7, C-Cl in N#CC(Cl)OC(=O)NCC(N)=O 69.6
ΔH = 173.2 - 174.3 = -1.1 kcal/mol